## Calculated proton affinities (gas phase, 298.15 K, ±1.7 kJ/mol)

### SCNCBr

ion formed: atom, proton affinity (kJ/mol)
SC[NH2+]CBr: N, 860

### SCNCCl

SC[NH2+]CCl: N, 862